Distorted molecules, calculated positions (Å) and forces (meV/Å, ±9). Atoms in the order of the SMILES, hydrogens last

# C=C/C=C(\CC#N)C(=O)SC

Energy above the relaxed shape: 383 meV

atom,x (Å),y (Å),z (Å),Fx (meV/Å),Fy (meV/Å),Fz (meV/Å)
C1,-1.892,2.962,0.512,5616,2940,1348
C2,-0.734,2.293,0.437,110,113,38
C3,-0.680,0.897,0.055,8,10,10
C4,0.444,0.167,-0.062,-10,14,-3
C5,1.827,0.734,0.173,-12,-2,-20
C6,2.063,1.056,1.581,15,19,81
N7,2.231,1.327,2.693,-9,-15,-66
C8,0.414,-1.268,-0.447,29,-20,-6
O9,1.431,-1.914,-0.593,-6,10,4
S10,-1.183,-2.000,-0.686,-27,3,3
C11,-0.635,-3.655,-1.118,36,13,11
H12,-1.922,4.002,0.803,96,-17,5
H13,-2.720,2.536,0.316,-5813,-2999,-1383
H14,0.190,2.801,0.679,9,-33,-8
H15,-1.634,0.422,-0.144,-15,-15,-8
H16,2.565,0.001,-0.145,3,-6,3
H17,1.976,1.640,-0.414,0,1,4
H18,-0.011,-3.623,-2.005,-9,-3,3
H19,-1.537,-4.230,-1.310,-19,-14,-8
H20,-0.080,-4.091,-0.293,-2,3,-7

Bond to hydrogen, length, relaxed length, force on H away from its neighbour:
C1–H12 1.080 1.080 -18
C1–H13 0.952 1.082 6686
C2–H14 1.082 1.082 -10
C3–H15 1.084 1.084 21
C5–H16 1.088 1.088 5
C5–H17 1.090 1.090 -1
C11–H18 1.085 1.085 -8
C11–H19 1.087 1.087 25
C11–H20 1.086 1.086 -8

# C=C(/C=C\C(N)=O)c1ccc(N)cc1

Energy above the relaxed shape: 1761 meV

atom,x (Å),y (Å),z (Å),Fx (meV/Å),Fy (meV/Å),Fz (meV/Å)
C1,1.427,-1.721,2.133,-1051,-950,2174
C2,1.302,-1.006,1.054,497,2988,-3593
C3,2.506,-0.853,0.135,-126,-1835,5395
C4,2.637,-0.550,-1.088,-1602,2078,-5628
C5,1.480,-0.128,-2.125,708,-11456,8940
N6,0.493,-1.095,-2.149,-1400,453,-1275
O7,1.513,0.783,-2.736,387,10245,-7071
C8,0.097,-0.141,0.693,2160,-1382,791
C9,0.175,1.174,0.259,306,1451,321
C10,-0.963,1.955,0.109,440,-3343,196
C11,-2.197,1.273,0.300,-546,4155,-1414
N12,-3.320,2.093,0.055,-1944,-2317,826
C13,-2.305,-0.005,0.715,685,-1085,178
C14,-1.105,-0.717,0.876,-2826,-950,1307
H15,2.291,-2.300,2.354,650,-250,-35
H16,0.635,-1.764,2.885,159,7,-314
H17,3.425,-1.084,0.686,-147,68,-179
H18,3.573,-0.420,-1.587,685,-134,137
H19,0.383,-1.826,-1.434,131,1002,-799
H20,-0.317,-0.766,-2.735,988,-1026,1205
H21,1.125,1.688,0.146,97,-377,-120
H22,-0.849,2.913,-0.307,-340,1159,-162
H23,-4.204,1.538,-0.078,1419,1224,66
H24,-3.230,2.871,-0.554,198,225,-418
H25,-3.279,-0.429,0.914,66,-165,-61
H26,-1.214,-1.710,1.326,403,216,-467

Bond to hydrogen, length, relaxed length, force on H away from its neighbour:
C1–H15 1.063 1.082 657
C1–H16 1.093 1.079 -332
C3–H17 1.096 1.084 -228
C4–H18 1.069 1.083 520
N6–H19 1.028 1.003 -1282
N6–H20 1.052 1.005 -1752
C9–H21 1.086 1.081 -81
C10–H22 1.051 1.082 1084
N12–H23 1.052 1.006 -1846
N12–H24 0.992 1.007 451
C13–H25 1.081 1.083 -6
C14–H26 1.096 1.082 -428

# N#CC(=O)C(=O)C(=O)O

Energy above the relaxed shape: 217 meV

atom,x (Å),y (Å),z (Å),Fx (meV/Å),Fy (meV/Å),Fz (meV/Å)
N1,0.088,-2.424,-1.933,1068,1667,2627
C2,0.493,-1.813,-0.996,-924,-1887,-2764
C3,1.043,-0.933,0.034,-555,-227,-223
O4,1.896,-1.247,0.812,194,2,75
C5,0.425,0.449,0.039,1231,2864,657
O6,1.094,1.466,-0.147,-673,-1557,-107
C7,-0.996,0.612,0.517,-1053,-3113,-362
O8,-1.623,-0.405,0.781,726,1154,-21
O9,-1.513,1.800,0.524,-560,700,307
H10,-0.851,2.449,0.295,548,397,-190

Bond to hydrogen, length, relaxed length, force on H away from its neighbour:
O9–H10 0.955 0.969 695

# CO/C(CNC(C)=O)=N/Cc1ccncc1

Energy above the relaxed shape: 2444 meV

atom,x (Å),y (Å),z (Å),Fx (meV/Å),Fy (meV/Å),Fz (meV/Å)
C1,0.205,2.792,3.068,-3358,-976,-1087
O2,1.050,2.496,2.002,1854,-957,-1587
C3,0.558,1.842,0.847,-274,2530,3514
C4,1.662,1.617,-0.128,-4204,-1598,-2609
N5,1.696,0.189,-0.423,1545,-729,2816
C6,1.537,-0.378,-1.612,-1286,2055,-2998
C7,1.726,-1.842,-1.760,-1326,416,1961
O8,1.140,0.333,-2.562,632,-931,749
N9,-0.692,1.696,0.856,-585,-1429,-2535
C10,-1.210,1.041,-0.415,-2191,1803,3729
C11,-1.356,-0.392,-0.284,-1124,-2142,247
C12,-1.311,-1.139,0.908,380,-1709,1400
C13,-1.508,-2.582,0.965,-388,7114,-8006
N14,-1.766,-3.178,-0.257,823,-4550,7554
C15,-1.827,-2.547,-1.289,-1511,4058,-7445
C16,-1.727,-1.100,-1.389,360,-1794,-1596
H17,0.749,3.287,3.819,962,398,794
H18,-0.601,3.505,2.684,704,-1067,738
H19,-0.287,1.827,3.475,630,1641,-574
H20,1.332,2.093,-1.090,705,-259,775
H21,2.520,1.992,0.244,2928,1070,1014
H22,1.968,-0.429,0.361,-255,677,-845
H23,2.754,-2.076,-1.805,1120,-479,287
H24,1.187,-2.257,-0.866,771,-340,-890
H25,1.258,-2.133,-2.661,-533,-378,-768
H26,-2.212,1.482,-0.607,395,-251,391
H27,-0.699,1.263,-1.257,2208,746,-2570
H28,-1.055,-0.578,1.811,-144,-374,-109
H29,-1.381,-3.055,1.786,499,-3559,5152
H30,-2.089,-3.137,-2.272,613,1190,1771
H31,-1.814,-0.647,-2.393,49,-177,726

Bond to hydrogen, length, relaxed length, force on H away from its neighbour:
C1–H17 1.051 1.085 1253
C1–H18 1.143 1.087 -1410
C1–H19 1.157 1.087 -1838
C4–H20 1.123 1.088 -981
C4–H21 1.008 1.088 3266
N5–H22 1.035 1.005 -1112
C7–H23 1.055 1.090 1185
C7–H24 1.123 1.090 -953
C7–H25 1.056 1.084 995
C10–H26 1.111 1.091 -523
C10–H27 1.010 1.095 3425
C12–H28 1.093 1.080 -316
C13–H29 0.956 1.084 6252
C15–H30 1.176 1.083 -2214
C16–H31 1.105 1.081 -736

# N#Cc1ccc(/C=C\[C@@H](Cl)C=O)cc1

Energy above the relaxed shape: 7661 meV

atom,x (Å),y (Å),z (Å),Fx (meV/Å),Fy (meV/Å),Fz (meV/Å)
N1,3.326,-3.883,-1.590,3318,-2586,-1709
C2,2.585,-3.204,-1.090,-6073,3152,1819
C3,1.383,-2.373,-0.656,10170,4261,1385
C4,1.834,-1.084,-0.102,-801,631,-1749
C5,0.736,-0.134,0.211,13088,-1372,-1087
C6,-0.390,-0.565,0.255,-14125,-3418,913
C7,-1.519,0.333,0.700,1737,-22977,3309
C8,-1.803,1.419,0.665,-4357,24065,-2638
C9,-0.820,2.354,-0.109,-5909,6041,4336
Cl10,-1.801,3.618,-1.261,387,-1279,815
C11,-0.077,3.418,0.706,4206,-5549,195
O12,1.094,3.156,1.058,-1928,710,-1146
C13,-0.795,-1.902,-0.054,-5374,1684,-117
C14,0.122,-2.635,-0.598,-2912,-9488,-3369
H15,2.922,-0.683,-0.174,-2062,-1154,332
H16,0.951,0.709,0.699,1259,3541,1071
H17,-2.365,-0.249,1.262,1681,186,-947
H18,-2.746,2.058,1.000,2022,-1944,-428
H19,-0.211,2.025,-0.748,4601,-3409,-4820
H20,-0.529,4.163,1.183,-2411,3500,1367
H21,-1.939,-2.352,-0.184,3046,1876,904
H22,-0.145,-3.809,-1.084,438,3527,1564

Bond to hydrogen, length, relaxed length, force on H away from its neighbour:
C4–H15 1.162 1.080 -2350
C5–H16 0.998 1.080 3788
C7–H17 1.171 1.083 -1762
C8–H18 1.187 1.083 -2773
C9–H19 0.942 1.085 7434
C11–H20 0.993 1.102 4378
C13–H21 1.236 1.082 -3597
C14–H22 1.298 1.081 -3865

# COCCC(=O)NCN

Energy above the relaxed shape: 295 meV

atom,x (Å),y (Å),z (Å),Fx (meV/Å),Fy (meV/Å),Fz (meV/Å)
C1,0.076,-0.271,-2.971,-38,-48,79
O2,0.690,-0.285,-1.700,59,1188,0
C3,0.303,-1.355,-0.910,1583,-3883,-2709
C4,1.007,-1.412,0.391,25,733,904
C5,0.459,-0.386,1.366,244,-69,340
O6,0.280,-0.654,2.546,-64,47,72
N7,0.193,0.837,0.855,-18,22,5
C8,-0.331,1.892,1.712,-5,-20,-5
N9,-1.684,1.710,2.180,-1,-5,14
H10,0.408,0.628,-3.483,-2,-23,47
H11,0.370,-1.147,-3.554,12,-52,41
H12,-1.014,-0.258,-2.881,15,2,-2
H13,-0.755,-1.492,-0.856,-968,381,312
H14,0.657,-2.334,-1.517,-746,1627,1165
H15,2.074,-1.227,0.254,-21,1,-77
H16,0.897,-2.381,0.874,-88,18,-162
H17,0.335,0.980,-0.131,12,59,-6
H18,0.312,1.966,2.586,-1,3,-6
H19,-0.265,2.820,1.150,-1,9,-5
H20,-1.724,0.870,2.743,0,4,-6
H21,-2.319,1.588,1.403,2,6,-2

Bond to hydrogen, length, relaxed length, force on H away from its neighbour:
C1–H10 1.087 1.087 -42
C1–H11 1.093 1.093 23
C1–H12 1.094 1.094 -15
C3–H13 1.068 1.097 926
C3–H14 1.205 1.095 -2128
C4–H15 1.092 1.092 -11
C4–H16 1.088 1.088 -79
N7–H17 1.006 1.006 16
C8–H18 1.088 1.088 -5
C8–H19 1.087 1.087 10
N9–H20 1.012 1.012 -7
N9–H21 1.011 1.011 0